# Calculated vibrations (gas phase, harmonic)

## C[Si](C)(C/C=N\O)c1cc(/C=N\O)cc2c(C#N)ncc(N)c12, C15H17N5O2Si

Frequencies (harmonic, cm-1): 24, 29, 39, 53, 80, 102, 105, 107, 120, 124, 136, 162, 174, 182, 193, 224, 229, 242, 248, 267, 281, 290, 321, 371, 384, 398, 412, 430, 435, 440, 461, 481, 498, 512, 526, 543, 607, 632, 641, 647, 666, 680, 687, 700, 708, 729, 757, 782, 800, 805, 814, 832, 847, 859, 880, 895, 904, 909, 912, 936, 939, 944, 989, 1010, 1090, 1107, 1155, 1169, 1192, 1209, 1241, 1264, 1283, 1293, 1302, 1333, 1356, 1360, 1374, 1378, 1392, 1412, 1429, 1454, 1457, 1468, 1468, 1476, 1482, 1533, 1590, 1610, 1640, 1674, 1684, 1704, 2278, 3024, 3031, 3052, 3102, 3106, 3115, 3136, 3152, 3162, 3166, 3176, 3185, 3256, 3476, 3600, 3837, 3842
Zero-point energy: 804 kJ/mol
Entropy at 298.15 K (vibrations below 60 cm^-1 counted as 60): 665.8 J/(mol K)
Rotational constants (GHz): 0.319, 0.188, 0.146

## N#CN(N)[C@@H](Sc1ccccn1)[C@@H]1CC[C@]2(C(F)F)CCC[C@@H]2O1, C16H20F2N4OS

Frequencies (harmonic, cm-1): 22, 26, 36, 47, 54, 71, 74, 91, 95, 136, 143, 173, 188, 191, 196, 238, 254, 281, 282, 302, 336, 377, 405, 416, 420, 423, 447, 457, 476, 482, 490, 531, 554, 587, 608, 628, 656, 686, 719, 737, 746, 756, 771, 798, 843, 851, 874, 889, 892, 903, 913, 967, 974, 978, 980, 1003, 1004, 1010, 1057, 1062, 1065, 1076, 1092, 1109, 1114, 1129, 1130, 1150, 1156, 1169, 1170, 1172, 1185, 1208, 1232, 1241, 1251, 1267, 1272, 1275, 1304, 1311, 1314, 1324, 1343, 1348, 1351, 1364, 1368, 1391, 1396, 1401, 1413, 1421, 1426, 1453, 1483, 1488, 1493, 1496, 1500, 1518, 1607, 1631, 1668, 2274, 2981, 3030, 3042, 3053, 3058, 3073, 3074, 3077, 3085, 3100, 3104, 3110, 3120, 3140, 3176, 3192, 3205, 3219, 3462, 3566
Zero-point energy: 933 kJ/mol
Entropy at 298.15 K (vibrations below 60 cm^-1 counted as 60): 654.7 J/(mol K)
Rotational constants (GHz): 0.529, 0.110, 0.108

## C=C(C)CC(=O)OCCO, C7H12O3

Frequencies (harmonic, cm-1): 28, 33, 65, 85, 140, 182, 191, 258, 317, 368, 390, 416, 444, 480, 521, 648, 706, 778, 824, 869, 901, 924, 941, 957, 995, 1039, 1066, 1077, 1108, 1139, 1166, 1236, 1264, 1306, 1324, 1328, 1389, 1411, 1420, 1433, 1452, 1478, 1487, 1489, 1503, 1512, 1703, 1793, 3034, 3038, 3077, 3086, 3096, 3110, 3134, 3143, 3144, 3155, 3234, 3812
Zero-point energy: 488 kJ/mol
Entropy at 298.15 K (vibrations below 60 cm^-1 counted as 60): 442.1 J/(mol K)
Rotational constants (GHz): 1.777, 0.950, 0.788